Distorted molecules, calculated positions (Å), relaxed positions (Å), forces (eV/Å, ±0.009) and work on the way back, half of force times distance (eV). Atoms in the order of the SMILES, hydrogens last

ClC[SiH2]Cc1ccccc1:

| atom | x (Å) | y (Å) | z (Å) | x0 (Å) | y0 (Å) | z0 (Å) | Fx (eV/Å) | Fy (eV/Å) | Fz (eV/Å) | work (eV) |
| --- | --- | --- | --- | --- | --- | --- | --- | --- | --- | --- |
| Cl1 | -2.98 | 0.59 | -1.84 | -2.88 | 0.42 | -1.90 | 0.42 | -0.94 | -0.21 | 0.11 |
| C2 | -2.57 | 0.33 | -0.07 | -2.61 | 0.42 | -0.13 | 5.69 | 9.01 | -7.24 | 0.51 |
| Si3 | -1.42 | 1.89 | 0.20 | -1.46 | 1.83 | 0.32 | -1.60 | -3.63 | 5.39 | 0.46 |
| C4 | 0.19 | 1.76 | -0.39 | 0.18 | 1.60 | -0.55 | 2.42 | -4.02 | -5.06 | 0.71 |
| C5 | 0.73 | 0.19 | -0.27 | 0.77 | 0.26 | -0.22 | 2.43 | 4.68 | 7.96 | 0.41 |
| C6 | 1.44 | 0.03 | 1.20 | 1.51 | 0.08 | 0.96 | -1.76 | -6.54 | -9.43 | 0.91 |
| C7 | 2.11 | -1.28 | 1.28 | 2.01 | -1.17 | 1.29 | -1.94 | 12.02 | 3.43 | 0.78 |
| C8 | 1.78 | -2.21 | 0.57 | 1.79 | -2.26 | 0.46 | -3.11 | -13.27 | -9.94 | 0.86 |
| C9 | 0.95 | -2.13 | -0.64 | 1.06 | -2.09 | -0.71 | 2.62 | 1.95 | 2.92 | 0.08 |
| C10 | 0.59 | -0.87 | -1.06 | 0.56 | -0.84 | -1.05 | -1.40 | -0.77 | -0.17 | 0.01 |
| H11 | -2.25 | -0.47 | 0.22 | -2.19 | -0.55 | 0.13 | 3.60 | -9.57 | 2.53 | 0.38 |
| H12 | -3.37 | 0.60 | 0.24 | -3.59 | 0.52 | 0.34 | -9.14 | 2.62 | 4.50 | 1.13 |
| H13 | -1.34 | 1.99 | 1.82 | -1.25 | 1.80 | 1.79 | -0.11 | -0.05 | -1.61 | 0.02 |
| H14 | -2.07 | 2.98 | -0.19 | -2.10 | 3.11 | -0.06 | -1.95 | 3.12 | -1.36 | 0.14 |
| H15 | 0.90 | 2.54 | -0.27 | 0.86 | 2.41 | -0.25 | 0.57 | 0.04 | 0.55 | -0.01 |
| H16 | -0.01 | 1.76 | -1.53 | 0.02 | 1.70 | -1.63 | 0.21 | 0.42 | 1.19 | -0.07 |
| H17 | 1.60 | 0.90 | 1.59 | 1.68 | 0.92 | 1.61 | 1.15 | 4.45 | 3.10 | 0.12 |
| H18 | 2.52 | -1.37 | 2.13 | 2.58 | -1.29 | 2.20 | 3.86 | -1.15 | 5.80 | 0.27 |
| H19 | 2.19 | -3.41 | 0.59 | 2.19 | -3.23 | 0.72 | -0.82 | 3.58 | 0.78 | 0.37 |
| H20 | 0.88 | -2.94 | -1.25 | 0.89 | -2.93 | -1.37 | -0.52 | -1.95 | -1.24 | 0.06 |
| H21 | -0.07 | -0.75 | -1.86 | -0.02 | -0.71 | -1.96 | -0.61 | 0.01 | -1.89 | 0.08 |

Sum of the work: 7.34 eV. Energy above the relaxed shape: 7.37 eV

COC(=O)/C=C/C=C/C=C\Oc1ccccc1:

| atom | x (Å) | y (Å) | z (Å) | x0 (Å) | y0 (Å) | z0 (Å) | Fx (eV/Å) | Fy (eV/Å) | Fz (eV/Å) | work (eV) |
| --- | --- | --- | --- | --- | --- | --- | --- | --- | --- | --- |
| C1 | -5.30 | -2.01 | 4.80 | -5.32 | -1.98 | 4.80 | -1.47 | 1.31 | -0.47 | 0.03 |
| O2 | -3.94 | -1.95 | 4.55 | -3.91 | -1.92 | 4.58 | 1.06 | -0.44 | 0.51 | 0.02 |
| C3 | -3.55 | -1.37 | 3.43 | -3.55 | -1.34 | 3.41 | -1.36 | 1.24 | -1.93 | 0.04 |
| O4 | -4.33 | -0.90 | 2.60 | -4.35 | -0.91 | 2.62 | 0.45 | -0.64 | 1.05 | 0.01 |
| C5 | -2.12 | -1.33 | 3.26 | -2.09 | -1.32 | 3.26 | 2.80 | -0.19 | 0.32 | 0.04 |
| C6 | -1.52 | -0.75 | 2.17 | -1.53 | -0.77 | 2.18 | -0.93 | -0.45 | 0.50 | 0.01 |
| C7 | -0.11 | -0.69 | 1.92 | -0.11 | -0.70 | 1.95 | 0.61 | -0.60 | 1.42 | 0.02 |
| C8 | 0.45 | -0.13 | 0.83 | 0.43 | -0.13 | 0.85 | -0.91 | -0.04 | -0.05 | 0.01 |
| C9 | 1.85 | -0.08 | 0.60 | 1.85 | -0.07 | 0.59 | 0.85 | 1.38 | -2.45 | 0.02 |
| C10 | 2.43 | 0.54 | -0.49 | 2.40 | 0.52 | -0.48 | -4.59 | -0.56 | 1.53 | 0.08 |
| O11 | 1.62 | 1.22 | -1.39 | 1.63 | 1.19 | -1.38 | 0.80 | -0.55 | 0.36 | 0.01 |
| C12 | 2.12 | 1.30 | -2.68 | 2.13 | 1.30 | -2.66 | -0.49 | 1.07 | 0.68 | 0.00 |
| C13 | 1.78 | 2.44 | -3.40 | 1.76 | 2.44 | -3.37 | -0.95 | 0.57 | 0.30 | 0.01 |
| C14 | 2.19 | 2.58 | -4.70 | 2.20 | 2.59 | -4.68 | 0.05 | 0.34 | -0.03 | 0.00 |
| C15 | 3.01 | 1.61 | -5.26 | 3.01 | 1.63 | -5.27 | 0.42 | 0.20 | -1.04 | 0.01 |
| C16 | 3.40 | 0.48 | -4.59 | 3.36 | 0.49 | -4.55 | -1.92 | 1.07 | 3.10 | 0.11 |
| C17 | 2.91 | 0.35 | -3.23 | 2.92 | 0.32 | -3.24 | 1.50 | -1.66 | -1.86 | 0.04 |
| H18 | -5.85 | -2.56 | 4.04 | -5.80 | -2.58 | 4.03 | 0.11 | -0.34 | -0.08 | 0.01 |
| H19 | -5.75 | -1.00 | 4.79 | -5.74 | -0.97 | 4.78 | 0.35 | -0.38 | 0.03 | 0.00 |
| H20 | -5.43 | -2.43 | 5.77 | -5.45 | -2.43 | 5.77 | -0.05 | -0.49 | 0.61 | 0.00 |
| H21 | -1.46 | -1.76 | 4.05 | -1.50 | -1.77 | 4.05 | -0.87 | 0.36 | -0.73 | 0.02 |
| H22 | -2.20 | -0.32 | 1.44 | -2.18 | -0.34 | 1.43 | 0.10 | 0.07 | -0.12 | 0.00 |
| H23 | 0.57 | -1.13 | 2.70 | 0.55 | -1.14 | 2.70 | -0.67 | 0.36 | -0.68 | 0.00 |
| H24 | -0.24 | 0.27 | 0.10 | -0.23 | 0.30 | 0.11 | 0.29 | 0.14 | -0.14 | 0.00 |
| H25 | 2.51 | -0.55 | 1.28 | 2.52 | -0.52 | 1.31 | 0.55 | -0.37 | 0.69 | 0.01 |
| H26 | 3.42 | 0.57 | -0.68 | 3.47 | 0.54 | -0.65 | 2.96 | 0.08 | -0.52 | 0.07 |
| H27 | 1.12 | 3.21 | -2.97 | 1.14 | 3.18 | -2.89 | 0.35 | -0.44 | 0.06 | 0.01 |
| H28 | 1.91 | 3.48 | -5.25 | 1.91 | 3.47 | -5.24 | 0.20 | -0.44 | 0.07 | 0.00 |
| H29 | 3.37 | 1.77 | -6.26 | 3.35 | 1.75 | -6.29 | 0.05 | 0.00 | -0.39 | 0.01 |
| H30 | 4.00 | -0.27 | -4.99 | 3.98 | -0.27 | -5.01 | 0.81 | -0.88 | -0.64 | 0.00 |
| H31 | 3.16 | -0.55 | -2.67 | 3.18 | -0.57 | -2.69 | -0.10 | 0.30 | -0.11 | 0.00 |

Sum of the work: 0.59 eV. Energy above the relaxed shape: 0.58 eV